**Reaction energies (calculated, isolated molecules, 298.15 K, from a machine-learned potential, ±0.5 kcal/mol)**

{"reaction": "C=CCCC(O)O ⇌ C=CCC=CO + O", "type": "loss of water", "heat_of_reaction_kcal_per_mol": 15.4}
{"reaction": "C=CCCC(O)O + ClCl ⇌ C=CCC(Cl)C(O)O + Cl", "type": "chlorination of a saturated carbon", "heat_of_reaction_kcal_per_mol": -30.2}
{"reaction": "C=CCCC(O)O + O ⇌ CC(O)CCC(O)O", "type": "addition of water to the C=C bond", "heat_of_reaction_kcal_per_mol": -13.0}
{"reaction": "C=CCCC(O)O + C ⇌ C=CCC + CC(O)O", "type": "exchange of groups with methane", "heat_of_reaction_kcal_per_mol": 3.0}
{"reaction": "C=CCCC(O)OC + Cl ⇌ COC(O)CCC(C)Cl", "type": "addition of hydrogen chloride to the C=C bond", "heat_of_reaction_kcal_per_mol": -17.8}
{"reaction": "C=CCCC(O)OC + Br ⇌ COC(O)CCC(C)Br", "type": "addition of hydrogen bromide to the C=C bond", "heat_of_reaction_kcal_per_mol": -19.6}
{"reaction": "C=CCCC(O)OC + Br ⇌ COC(O)CCCCBr", "type": "addition of hydrogen bromide to the C=C bond", "heat_of_reaction_kcal_per_mol": -16.3}
{"reaction": "C=CCCC(O)OC ⇌ C=CCC=COC + O", "type": "loss of water", "heat_of_reaction_kcal_per_mol": 15.7}